Calculated positions (Å), a relaxed molecule. Atoms in the order of the SMILES, hydrogens last

C1: at (2.956, 1.293, 2.555)
C2: at (2.079, 0.689, 1.755)
C3: at (0.867, 1.375, 1.215)
S4: at (-0.690, 0.616, 1.758)
C5: at (-0.644, -0.877, 0.834)
C6: at (-1.679, -1.299, 0.109)
C7: at (-1.607, -2.519, -0.753)
C8: at (-1.638, -2.148, -2.232)
O9: at (-2.401, -2.652, -3.011)
O10: at (-0.761, -1.220, -2.634)
S11: at (1.104, 1.520, -0.609)
C12: at (-0.485, 2.202, -1.054)
O13: at (1.155, 0.136, -1.161)
H14: at (2.827, 2.322, 2.859)
H15: at (3.823, 0.767, 2.930)
H16: at (2.227, -0.340, 1.453)
H17: at (0.826, 2.407, 1.574)
H18: at (0.274, -1.448, 0.872)
H19: at (-2.585, -0.703, 0.060)
H20: at (-2.442, -3.195, -0.585)
H21: at (-0.679, -3.059, -0.556)
H22: at (-0.183, -0.878, -1.925)
H23: at (-0.598, 3.172, -0.573)
H24: at (-1.277, 1.523, -0.748)
H25: at (-0.469, 2.317, -2.135)

Bonds of each atom but hydrogen, with their lengths:
C1: C2 1.332, H14 1.081, H15 1.081
C2: C1 1.332, C3 1.494, H16 1.083
C3: C2 1.494, S4 1.815, S11 1.845, H17 1.093
S4: C3 1.815, C5 1.756
C5: S4 1.756, C6 1.332, H18 1.082
C6: C5 1.332, C7 1.496, H19 1.086
C7: C6 1.496, C8 1.525, H20 1.087, H21 1.092
C8: C7 1.525, O9 1.201, O10 1.339
O9: C8 1.201
O10: C8 1.339, H22 0.977
S11: C3 1.845, C12 1.786, O13 1.491
C12: S11 1.786, H23 1.089, H24 1.087, H25 1.087
O13: S11 1.491

Double bonds: C1=C2, C5=C6, C8=O9, S11=O13

SMILES: C=C[C@H](S/C=C/CC(=O)O)[S@](C)=O